Proton affinities, computed (gas phase, 298.15 K, from a machine-learned potential, ±0.5 kcal/mol):

COc1cnccc1F

{"ion_formed": "COc1c[nH+]ccc1F", "atom": "N", "proton_affinity_kcal_per_mol": 222.1}
{"ion_formed": "C[OH+]c1cnccc1F", "atom": "O", "proton_affinity_kcal_per_mol": 178.6}

COc1cnccc1N

{"ion_formed": "COc1c[nH+]ccc1N", "atom": "N", "proton_affinity_kcal_per_mol": 237.7}
{"ion_formed": "COc1cnccc1[NH3+]", "atom": "N", "proton_affinity_kcal_per_mol": 206.9}
{"ion_formed": "C[OH+]c1cnccc1N", "atom": "O", "proton_affinity_kcal_per_mol": 183.4}

COc1cnccc1O

{"ion_formed": "COc1c[nH+]ccc1O", "atom": "N", "proton_affinity_kcal_per_mol": 229.4}
{"ion_formed": "C[OH+]c1cnccc1O", "atom": "O", "proton_affinity_kcal_per_mol": 183.1}
{"ion_formed": "COc1cnccc1[OH2+]", "atom": "O", "proton_affinity_kcal_per_mol": 174.9}

CSc1ccncc1F

{"ion_formed": "CSc1cc[nH+]cc1F", "atom": "N", "proton_affinity_kcal_per_mol": 223.0}
{"ion_formed": "C[SH+]c1ccncc1F", "atom": "S", "proton_affinity_kcal_per_mol": 191.2}

CSc1cnccc1C

{"ion_formed": "CSc1c[nH+]ccc1C", "atom": "N", "proton_affinity_kcal_per_mol": 226.6}
{"ion_formed": "C[SH+]c1cnccc1C", "atom": "S", "proton_affinity_kcal_per_mol": 197.9}

CSc1cnccc1F

{"ion_formed": "CSc1c[nH+]ccc1F", "atom": "N", "proton_affinity_kcal_per_mol": 220.3}
{"ion_formed": "C[SH+]c1cnccc1F", "atom": "S", "proton_affinity_kcal_per_mol": 193.6}

Cc1ccncc1C=O

{"ion_formed": "Cc1cc[nH+]cc1C=O", "atom": "N", "proton_affinity_kcal_per_mol": 219.4}
{"ion_formed": "Cc1ccncc1C=[OH+]", "atom": "O", "proton_affinity_kcal_per_mol": 196.4}

Cc1ccncc1F

{"ion_formed": "Cc1cc[nH+]cc1F", "atom": "N", "proton_affinity_kcal_per_mol": 220.5}